**Calculated bond lengths and angles (isolated molecules, atoms numbered as in the SMILES, hydrogens last)**

**O=C(N[C@@H]1CCCCCN1)c1nc2c(o1)CC2**

bond: length (Å)
O1=C2: 1.219
C2-N3: 1.348
N3-C4: 1.452
C4-C5: 1.525
C5-C6: 1.530
C6-C7: 1.528
C7-C8: 1.525
C8-C9: 1.524
C9-N10: 1.462
C2-C11: 1.489
C11:N12: 1.308
N12:C13: 1.387
C13:C14: 1.325
C14:O15: 1.358
C14-C16: 1.512
C16-C17: 1.598
N10-C4: 1.455
O15:C11: 1.372
C17-C13: 1.525
N3-H18: 1.008
C4-H19: 1.096
C5-H20: 1.091
C5-H21: 1.091
C6-H22: 1.091
C6-H23: 1.093
C7-H24: 1.095
C7-H25: 1.092
C8-H26: 1.092
C8-H27: 1.093
C9-H28: 1.090
C9-H29: 1.098
N10-H30: 1.011
C16-H31: 1.087
C16-H32: 1.088
C17-H33: 1.087
C17-H34: 1.087

angle: value (degrees)
O1-C2-N3: 124.8
O1-C2-C11: 122.3
N3-C2-C11: 112.9
C2-N3-C4: 120.2
N3-C4-C5: 109.4
N3-C4-N10: 108.6
C5-C4-N10: 112.7
C4-C5-C6: 115.2
C5-C6-C7: 112.4
C6-C7-C8: 115.2
C7-C8-C9: 115.0
C8-C9-N10: 111.2
C9-N10-C4: 116.1
C2-C11-N12: 126.0

**O=C(N[C@@H]1CCCCCNC1)c1ncc[nH]1**

bond: length (Å)
O1=C2: 1.226
C2-N3: 1.343
N3-C4: 1.456
C4-C5: 1.525
C5-C6: 1.540
C6-C7: 1.532
C7-C8: 1.524
C8-C9: 1.522
C9-N10: 1.463
N10-C11: 1.452
C2-C12: 1.478
C12:N13: 1.317
N13:C14: 1.372
C14:C15: 1.372
C15:N16: 1.367
C11-C4: 1.528
N16:C12: 1.352
N3-H17: 1.008
C4-H18: 1.091
C5-H19: 1.091
C5-H20: 1.095
C6-H21: 1.090
C6-H22: 1.091
C7-H23: 1.092
C7-H24: 1.095
C8-H25: 1.093
C8-H26: 1.093
C9-H27: 1.096
C9-H28: 1.092
N10-H29: 1.006
C11-H30: 1.100
C11-H31: 1.090
C14-H32: 1.075
C15-H33: 1.074
N16-H34: 1.005

angle: value (degrees)
O1-C2-N3: 125.3
O1-C2-C12: 120.5
N3-C2-C12: 114.2
C2-N3-C4: 122.5
N3-C4-C5: 108.4
N3-C4-C11: 108.3
C5-C4-C11: 115.2
C4-C5-C6: 116.3
C5-C6-C7: 116.3
C6-C7-C8: 116.8
C7-C8-C9: 115.9
C8-C9-N10: 113.5
C9-N10-C11: 117.0
N10-C11-C4: 113.2

**O=C(N[C@@H]1CCCCCS1)n1cnc2ccccc21**

bond: length (Å)
O1=C2: 1.209
C2-N3: 1.360
N3-C4: 1.444
C4-C5: 1.521
C5-C6: 1.528
C6-C7: 1.535
C7-C8: 1.530
C8-C9: 1.521
C9-S10: 1.810
C2-N11: 1.411
N11:C12: 1.386
C12:N13: 1.296
N13:C14: 1.392
C14:C15: 1.392
C15:C16: 1.386
C16:C17: 1.401
C17:C18: 1.389
C18:C19: 1.394
S10-C4: 1.827
C19:N11: 1.395
C19:C14: 1.405
N3-H20: 1.007
C4-H21: 1.088
C5-H22: 1.093
C5-H23: 1.094
C6-H24: 1.091
C6-H25: 1.091
C7-H26: 1.091
C7-H27: 1.094
C8-H28: 1.093
C8-H29: 1.092
C9-H30: 1.092
C9-H31: 1.090
C12-H32: 1.076
C15-H33: 1.080
C16-H34: 1.080
C17-H35: 1.081
C18-H36: 1.080

angle: value (degrees)
O1-C2-N3: 125.0
O1-C2-N11: 120.9
N3-C2-N11: 114.1
C2-N3-C4: 119.2
N3-C4-C5: 109.6
N3-C4-S10: 110.6
C5-C4-S10: 113.8
C4-C5-C6: 114.7
C5-C6-C7: 115.8
C6-C7-C8: 114.3
C7-C8-C9: 116.3
C8-C9-S10: 115.6
C9-S10-C4: 97.7
C2-N11-C12: 121.7

**O=C(N[C@@H]1CCCCCSC1)N[C@@H]1CCCC[C@@H]1Cl**

bond: length (Å)
O1=C2: 1.222
C2-N3: 1.369
N3-C4: 1.467
C4-C5: 1.534
C5-C6: 1.536
C6-C7: 1.532
C7-C8: 1.524
C8-C9: 1.521
C9-S10: 1.815
S10-C11: 1.808
C2-N12: 1.382
N12-C13: 1.449
C13-C14: 1.521
C14-C15: 1.526
C15-C16: 1.525
C16-C17: 1.524
C17-C18: 1.519
C18-Cl19: 1.808
C11-C4: 1.533
C18-C13: 1.529
N3-H20: 1.005
C4-H21: 1.093
C5-H22: 1.090
C5-H23: 1.092
C6-H24: 1.088
C6-H25: 1.091
C7-H26: 1.093
C7-H27: 1.093
C8-H28: 1.092
C8-H29: 1.093
C9-H30: 1.090
C9-H31: 1.091
C11-H32: 1.086
C11-H33: 1.089
N12-H34: 1.009
C13-H35: 1.092
C14-H36: 1.090
C14-H37: 1.093
C15-H38: 1.090
C15-H39: 1.094
C16-H40: 1.092
C16-H41: 1.090
C17-H42: 1.089
C17-H43: 1.095
C18-H44: 1.087

angle: value (degrees)
O1-C2-N3: 123.5
O1-C2-N12: 122.5
N3-C2-N12: 114.0
C2-N3-C4: 121.5
N3-C4-C5: 110.5
N3-C4-C11: 108.4
C5-C4-C11: 118.2
C4-C5-C6: 115.9
C5-C6-C7: 114.4
C6-C7-C8: 116.9
C7-C8-C9: 116.8
C8-C9-S10: 116.8
C9-S10-C11: 101.9
S10-C11-C4: 114.7